Conformers, calculated (gas phase, atoms numbered as in the SMILES, hydrogens last, ±0.4 kJ/mol)

Fc1cccc(NCc2ccccc2)c1

conformer: shape | energy above the lowest (kJ/mol)
- 1: C5-C6-N7-C8 -163°; C6-N7-C8-C9 -80°; N7-C8-C9-C10 151° | 0.0
- 2: C5-C6-N7-C8 -18°; C6-N7-C8-C9 81°; N7-C8-C9-C10 -154° | 0.5
- 3: C5-C6-N7-C8 -164°; C6-N7-C8-C9 173°; N7-C8-C9-C10 -107° | 0.7
- 4: C5-C6-N7-C8 -168°; C6-N7-C8-C9 63°; N7-C8-C9-C10 17° | 1.2

CP(C)[SiH2]C[Si](C)(C)C

- 1: C1-P2-Si4-C5 -173°; P2-Si4-C5-Si6 -178°; Si4-C5-Si6-C7 60° | 0.0
- 2: C1-P2-Si4-C5 70°; P2-Si4-C5-Si6 -173°; Si4-C5-Si6-C7 -172° | 0.0
- 3: C1-P2-Si4-C5 -51°; P2-Si4-C5-Si6 -180°; Si4-C5-Si6-C7 -180° | 0.5
- 4: C1-P2-Si4-C5 72°; P2-Si4-C5-Si6 80°; Si4-C5-Si6-C7 -56° | 1.2
- 5: C1-P2-Si4-C5 -54°; P2-Si4-C5-Si6 135°; Si4-C5-Si6-C7 54° | 2.8

COc1c(N(NC[C@H](O)[Si](C)(C)C)[Si](C)(C)C)oc2c1NCC2

- 1: C1-O2-C3-C4 -127°; C3-C4-N5-N6 -61°; C4-N5-N6-C7 -61°; N5-N6-C7-C8 -73°; N6-C7-C8-O9 -59° | 0.0
- 2: C1-O2-C3-C4 -124°; C3-C4-N5-N6 83°; C4-N5-N6-C7 -104°; N5-N6-C7-C8 155°; N6-C7-C8-O9 -56° | 14.5
- 3: C1-O2-C3-C4 179°; C3-C4-N5-N6 46°; C4-N5-N6-C7 63°; N5-N6-C7-C8 80°; N6-C7-C8-O9 42° | 15.3
- 4: C1-O2-C3-C4 -73°; C3-C4-N5-N6 -20°; C4-N5-N6-C7 -91°; N5-N6-C7-C8 160°; N6-C7-C8-O9 -65° | 18.6
- 5: C1-O2-C3-C4 26°; C3-C4-N5-N6 -124°; C4-N5-N6-C7 117°; N5-N6-C7-C8 163°; N6-C7-C8-O9 -64° | 27.0

CC(=O)NC[C@H](C)CCc1ccccc1

- 1: C1-C2-N4-C5 -178°; C2-N4-C5-C6 100°; N4-C5-C6-C7 61°; C5-C6-C8-C9 -68°; C6-C8-C9-C10 176° | 0.0
- 2: C1-C2-N4-C5 179°; C2-N4-C5-C6 115°; N4-C5-C6-C7 65°; C5-C6-C8-C9 -57°; C6-C8-C9-C10 -53° | 2.7
- 3: C1-C2-N4-C5 177°; C2-N4-C5-C6 -101°; N4-C5-C6-C7 -173°; C5-C6-C8-C9 -170°; C6-C8-C9-C10 62° | 5.1
- 4: C1-C2-N4-C5 180°; C2-N4-C5-C6 -81°; N4-C5-C6-C7 -63°; C5-C6-C8-C9 -173°; C6-C8-C9-C10 176° | 7.7
- 5: C1-C2-N4-C5 -179°; C2-N4-C5-C6 -101°; N4-C5-C6-C7 63°; C5-C6-C8-C9 -172°; C6-C8-C9-C10 177° | 8.8

CON1CCN(S(C)(=O)=O)CC1

- 1: C1-O2-N3-C4 122°; C5-N6-S7-C8 -70°; O2 on N3 equatorial; S7 on N6 equatorial | 0.0
- 2: C1-O2-N3-C4 122°; C5-N6-S7-C8 70°; O2 on N3 axial; S7 on N6 equatorial | 1.8
- 3: C1-O2-N3-C4 -119°; C5-N6-S7-C8 -85°; O2 on N3 equatorial; S7 on N6 equatorial | 6.2
- 4: C1-O2-N3-C4 118°; C5-N6-S7-C8 91°; O2 on N3 axial; S7 on N6 axial | 8.2

CP(C)c1cc(C#N)cc(NCC(=O)NC2CCCCCCC2)c1

- 1: C1-P2-C4-C5 168°; C9-C10-N11-C12 161°; C10-N11-C12-C13 -59°; N11-C12-C13-O14 -39°; C12-C13-N15-C16 -177° | 0.0
- 2: C1-P2-C4-C5 -28°; C9-C10-N11-C12 -167°; C10-N11-C12-C13 -80°; N11-C12-C13-O14 157°; C12-C13-N15-C16 176° | 0.3
- 3: C1-P2-C4-C5 -111°; C9-C10-N11-C12 -20°; C10-N11-C12-C13 -62°; N11-C12-C13-O14 -36°; C12-C13-N15-C16 179° | 2.0
- 4: C1-P2-C4-C5 -49°; C9-C10-N11-C12 19°; C10-N11-C12-C13 -171°; N11-C12-C13-O14 -154°; C12-C13-N15-C16 178° | 2.4
- 5: C1-P2-C4-C5 -4°; C9-C10-N11-C12 18°; C10-N11-C12-C13 161°; N11-C12-C13-O14 -22°; C12-C13-N15-C16 174°; hydrogen bond N11-H···O14 2.13 Å | 3.8